Calculated geometry and vibrations (isolated molecules, Å, at the energy minimum)

**C=CCC(=O)/N=C\Br, C5H6BrNO**

14
C5H6BrNO
C -0.76 2.35 -0.70
C 0.01 1.70 0.17
C -0.27 0.31 0.62
C 0.92 -0.61 0.45
O 2.03 -0.27 0.14
N 0.64 -1.96 0.80
C 0.28 -2.81 -0.04
Br -0.01 -2.47 -1.90
H -0.53 3.37 -1.00
H -1.63 1.89 -1.14
H 0.88 2.18 0.59
H -1.11 -0.13 0.08
H -0.53 0.27 1.69
H 0.08 -3.84 0.22

Vibrational wavenumbers, cm⁻¹: 29, 56, 87, 112, 187, 279, 386, 405, 484, 565, 600, 645, 720, 859, 889, 937, 946, 969, 1016, 1099, 1151, 1248, 1304, 1323, 1360, 1444, 1471, 1700, 1707, 1800, 3031, 3081, 3146, 3183, 3194, 3242
Zero-point energy: 63.8 kcal/mol
Entropy at 298.15 K (vibrations below 60 cm^-1 counted as 60): 403.3 J/(mol K)
Rotational constants (GHz): 2.232, 0.786, 0.658

**C=CCC(=O)/N=C/[C@@H]1CO1, C7H9NO2**

19
C7H9NO2
C 3.86 0.22 1.11
C 3.08 -0.47 0.28
C 1.68 -0.87 0.60
C 0.69 -0.51 -0.48
O 0.99 -0.17 -1.60
N -0.66 -0.69 -0.07
C -1.46 0.25 -0.37
C -2.89 0.15 -0.06
C -3.86 0.77 -0.97
O -3.53 1.39 0.26
H 4.87 0.48 0.85
H 3.50 0.54 2.08
H 3.45 -0.77 -0.69
H 1.34 -0.44 1.55
H 1.60 -1.96 0.72
H -1.13 1.16 -0.87
H -3.19 -0.70 0.54
H -4.86 0.35 -1.03
H -3.50 1.28 -1.86

Vibrational wavenumbers, cm⁻¹: 30, 50, 80, 104, 121, 159, 226, 308, 357, 403, 421, 521, 567, 620, 718, 851, 870, 900, 931, 940, 953, 970, 1006, 1020, 1099, 1120, 1160, 1161, 1169, 1215, 1243, 1261, 1321, 1334, 1360, 1438, 1446, 1472, 1527, 1700, 1707, 1770, 3030, 3068, 3086, 3116, 3146, 3180, 3182, 3216, 3240
Zero-point energy: 94.2 kcal/mol
Entropy at 298.15 K (vibrations below 60 cm^-1 counted as 60): 428.6 J/(mol K)
Rotational constants (GHz): 4.170, 0.492, 0.473

**C=CCC(=O)/N=C\[C@@H]1CO1, C7H9NO2**

19
C7H9NO2
C -0.10 -0.19 2.26
C 0.43 -1.09 1.43
C -0.38 -2.04 0.60
C -0.26 -1.65 -0.86
O 0.53 -2.15 -1.62
N -1.20 -0.69 -1.26
C -0.88 0.52 -1.45
C 0.46 1.12 -1.25
C 0.54 2.44 -0.62
O 0.70 2.29 -2.03
H -1.17 -0.13 2.40
H 0.52 0.48 2.83
H 1.50 -1.14 1.31
H 0.01 -3.06 0.70
H -1.42 -2.01 0.90
H -1.65 1.21 -1.79
H 1.30 0.44 -1.17
H -0.37 2.94 -0.31
H 1.44 2.70 -0.08

Vibrational wavenumbers, cm⁻¹: 33, 42, 72, 91, 122, 191, 238, 308, 385, 406, 481, 511, 598, 696, 756, 846, 863, 882, 909, 928, 945, 960, 989, 1026, 1087, 1091, 1157, 1159, 1188, 1192, 1274, 1275, 1302, 1324, 1354, 1441, 1454, 1479, 1527, 1687, 1730, 1764, 3070, 3113, 3117, 3132, 3145, 3161, 3177, 3212, 3239
Zero-point energy: 94.5 kcal/mol
Entropy at 298.15 K (vibrations below 60 cm^-1 counted as 60): 425.2 J/(mol K)
Rotational constants (GHz): 1.824, 1.022, 0.771

**C=CCC(=O)/N=C/P(C)C, C7H12NOP**

22
C7H12NOP
C -0.93 3.67 -2.66
C -1.49 2.70 -1.93
C -0.89 1.34 -1.76
C -0.81 0.90 -0.32
O -1.36 1.47 0.59
N -0.08 -0.30 -0.16
C 0.71 -0.34 0.85
P 1.75 -1.78 1.22
C 0.74 -3.10 0.47
C 1.32 -1.94 3.00
H 0.02 3.51 -3.16
H -1.39 4.63 -2.76
H -2.43 2.88 -1.42
H 0.10 1.28 -2.21
H -1.50 0.58 -2.27
H 0.82 0.53 1.50
H -0.29 -3.05 0.80
H 1.17 -4.07 0.75
H 0.78 -3.00 -0.61
H 1.82 -2.82 3.40
H 0.25 -2.04 3.16
H 1.68 -1.07 3.54

Vibrational wavenumbers, cm⁻¹: 30, 41, 76, 88, 104, 130, 164, 185, 206, 231, 261, 292, 354, 400, 478, 553, 600, 678, 706, 740, 782, 835, 876, 896, 921, 938, 955, 969, 976, 988, 1020, 1116, 1162, 1239, 1319, 1321, 1330, 1345, 1365, 1445, 1463, 1464, 1471, 1477, 1480, 1631, 1699, 1762, 3017, 3031, 3037, 3042, 3084, 3128, 3132, 3133, 3145, 3145, 3181, 3240
Zero-point energy: 111.3 kcal/mol
Entropy at 298.15 K (vibrations below 60 cm^-1 counted as 60): 473.6 J/(mol K)
Rotational constants (GHz): 3.079, 0.423, 0.404